Calculated conformers of Clc1ccc([SiH2]Cc2ccccc2)cc1 (isolated molecules, atoms numbered as in the SMILES, hydrogens last, machine-learned potential, ±0.4 kJ/mol):

conformer	shape	energy above the lowest (kJ/mol)
1	C4-C5-Si6-C7 -75°; C5-Si6-C7-C8 54°; Si6-C7-C8-C9 -94°	0.00
2	C4-C5-Si6-C7 75°; C5-Si6-C7-C8 -58°; Si6-C7-C8-C9 -82°	0.07
3	C4-C5-Si6-C7 99°; C5-Si6-C7-C8 53°; Si6-C7-C8-C9 80°	0.08
4	C4-C5-Si6-C7 88°; C5-Si6-C7-C8 -180°; Si6-C7-C8-C9 -89°	5.79